# Reaction energies, computed (isolated molecules, 298.15 K, ±0.4 to 1.1 kcal/mol)

reaction	type	reaction enthalpy (kcal/mol)	Gibbs energy of reaction (kcal/mol)
CC1CCC(S)C1 + ClCl → CC1(Cl)CCC(S)C1 + Cl	chlorination of a saturated carbon	-33.8	-33.0
CC1CCC(S)C1 + ClCl → CC1CC(S)CC1Cl + Cl	chlorination of a saturated carbon	-31.6	-30.9
C=CC(C#N)OC=Cc1ccco1 + ClCl → C=CC(C#N)OC=Cc1ccc(Cl)o1 + Cl	chlorination of the aromatic ring	-25.8	-25.4
C=CC(C#N)OC=Cc1ccco1 + [H][H] → CCC(C#N)OC=Cc1ccco1	hydrogenation of the C=C bond	-33.1	-24.4
COc1cccc(C(=O)CC#N)c1 + C#N → COc1cccc(C(O)(C#N)CC#N)c1	addition of hydrogen cyanide to the carbonyl group	-8.8	2.7
COc1cccc(C(=O)CC#N)c1 + O → COc1cccc(C(O)(O)CC#N)c1	hydration of the carbonyl group	-5.8	6.0
Cc1ccc(C#N)nc1 + ClCl → Cc1cnc(C#N)cc1Cl + Cl	chlorination of the aromatic ring	-29.1	-28.1
CC(C)(C)C1OCSCC1C(=O)NC1(C(=O)O)CCCC1 + C → CC + CC(C)C1OCSCC1C(=O)NC1(C(=O)O)CCCC1	exchange of groups with methane	4.8	2.4
CC(C)(C)C1OCSCC1C(=O)NC1(C(=O)O)CCCC1 + CO → COC(=O)C1(NC(=O)C2CSCOC2C(C)(C)C)CCCC1 + O	esterification with methanol	-2.3	-1.8
Sc1ccc[nH]1 + O[N+](=O)[O-] → O=[N+]([O-])c1ccc(S)[nH]1 + O	nitration of the aromatic ring with nitric acid	-30.0	-28.7
Sc1ccc[nH]1 + O[N+](=O)[O-] → O=[N+]([O-])c1c[nH]c(S)c1 + O	nitration of the aromatic ring with nitric acid	-30.0	-28.8
N#Cc1ccc(Cc2ccccc2)cc1 + ClCl → N#Cc1ccc(Cc2cccc(Cl)c2)cc1 + Cl	chlorination of the aromatic ring	-29.3	-28.5
N#Cc1ccc(Cc2ccccc2)cc1 + O[N+](=O)[O-] → N#Cc1ccc(Cc2ccc([N+](=O)[O-])cc2)cc1 + O	nitration of the aromatic ring with nitric acid	-30.2	-28.5
N#CC(O)CC=O + C → C#N + CC(O)CC=O	exchange of groups with methane	2.8	2.4
N#CC(O)CC=O + ClCl → N#CC(O)C(Cl)C=O + Cl	chlorination of a saturated carbon	-25.4	-25.0
N=C(O)CN + C → CCN + N=CO	exchange of groups with methane	9.0	7.1
N=C(O)CN + C → CC(=N)O + CN	exchange of groups with methane	4.8	2.6
COC1CCC(=O)C(CN)C1 + [H][H] → COC1CCC(O)C(CN)C1	hydrogenation of the C=O bond	-16.0	-6.8
COC1CCC(=O)C(CN)C1 + C#N → COC1CCC(O)(C#N)C(CN)C1	addition of hydrogen cyanide to the carbonyl group	-15.7	-3.7
COC(=O)N=CC=CC#N + O → COC(=O)N=CC(O)CC#N	addition of water to the C=C bond	-9.3	2.3
COC(=O)N=CC=CC#N + Cl → COC(=O)N=CC(Cl)CC#N	addition of hydrogen chloride to the C=C bond	-9.7	1.0